Calculated positions (Å) and forces (meV/Å, ±9), distorted molecules. Atoms in the order of the SMILES, hydrogens last

c1cc(-c2ccncc2)cc([C@H]2CO2)c1

Energy above the relaxed shape: 386 meV

Positions:
C1 1.473 -2.233 -0.606
C2 0.203 -1.754 -0.895
C3 -0.251 -0.564 -0.321
C4 -1.610 -0.061 -0.608
C5 -2.384 0.547 0.379
C6 -3.656 1.005 0.060
N7 -4.202 0.904 -1.155
C8 -3.455 0.322 -2.097
C9 -2.231 -0.127 -1.796
C10 0.596 0.140 0.534
C11 1.875 -0.329 0.815
C12 2.788 0.447 1.692
C13 3.058 1.867 1.443
O14 2.197 1.460 2.506
C15 2.310 -1.524 0.249
H16 1.809 -3.164 -1.040
H17 -0.453 -2.321 -1.542
H18 -2.014 0.646 1.390
H19 -4.270 1.471 0.819
H20 -3.902 0.251 -3.080
H21 -1.621 -0.613 -2.693
H22 0.267 1.066 0.988
H23 3.557 -0.130 2.192
H24 2.560 2.346 0.610
H25 4.001 2.298 1.756
H26 3.298 -1.901 0.478

Forces:
C1 31 2 4
C2 -45 -2 -4
C3 -5 -77 -214
C4 191 587 2354
C5 100 92 478
C6 -50 4 -42
N7 -493 253 103
C8 -1990 989 550
C9 3460 -2855 -5171
C10 -52 56 10
C11 20 -11 14
C12 -37 21 -18
C13 15 3 14
O14 7 -18 -9
C15 -19 -16 -10
H16 -5 5 4
H17 5 14 -5
H18 -36 33 48
H19 7 2 1
H20 175 -80 -3
H21 -1285 1012 1892
H22 5 -7 -1
H23 15 -13 10
H24 -13 4 -9
H25 -4 0 1
H26 1 2 2

COc1ccc(C(=O)CCC(=O)F)cc1

Energy above the relaxed shape: 1323 meV

Positions:
C1 2.258 -0.318 4.262
O2 1.969 0.777 3.407
C3 1.213 0.374 2.398
C4 0.847 -0.906 1.995
C5 0.172 -1.119 0.825
C6 -0.198 -0.103 -0.025
C7 -1.018 -0.477 -1.218
O8 -1.285 -1.610 -1.537
C9 -1.432 0.767 -2.127
C10 -2.048 0.216 -3.447
C11 -1.177 -0.577 -4.212
O12 -0.006 -0.561 -4.224
F13 -1.806 -1.265 -5.182
C14 0.129 1.282 0.416
C15 0.780 1.466 1.526
H16 3.006 -0.973 3.841
H17 1.421 -0.864 4.670
H18 2.811 0.188 5.091
H19 1.171 -1.743 2.684
H20 -0.052 -2.143 0.538
H21 -2.110 1.390 -1.601
H22 -0.490 1.209 -2.382
H23 -2.868 -0.438 -3.069
H24 -2.484 1.059 -3.982
H25 -0.168 2.060 -0.380
H26 1.106 2.450 1.800

Forces:
C1 2293 1468 2062
O2 -474 -1355 647
C3 -1642 1724 -3425
C4 1819 -582 3185
C5 -495 -781 -965
C6 -140 1199 988
C7 371 2287 -478
O8 -142 -209 94
C9 804 -3115 -940
C10 -3049 1215 4055
C11 1157 -454 -2448
O12 1659 -222 449
F13 -556 -363 22
C14 -3036 -2160 -5971
C15 2404 65 3620
H16 -121 -401 -528
H17 -449 117 -241
H18 -649 -592 -311
H19 -624 797 -1292
H20 -88 177 5
H21 -434 754 338
H22 403 821 126
H23 200 447 -767
H24 53 -332 -429
H25 695 -817 1940
H26 43 312 265

COC(C)(C)OC

Energy above the relaxed shape: 752 meV

Positions:
C1 -0.252 -0.452 2.043
O2 -0.303 -0.845 0.712
C3 -0.334 0.074 -0.360
C4 -1.466 1.044 -0.110
C5 -0.444 -0.780 -1.554
O6 0.849 0.840 -0.193
C7 1.995 0.137 -0.450
H8 0.001 -1.296 2.720
H9 -1.194 0.055 2.357
H10 0.538 0.308 2.131
H11 -2.399 0.546 -0.081
H12 -1.298 1.668 0.678
H13 -1.499 1.729 -0.995
H14 0.378 -1.526 -1.574
H15 -1.431 -1.218 -1.609
H16 -0.369 -0.056 -2.382
H17 2.880 0.784 -0.117
H18 2.087 -0.755 0.271
H19 2.195 -0.116 -1.469

Forces:
C1 127 1590 528
O2 -525 -2611 -116
C3 42 531 3757
C4 382 22 -4172
C5 734 673 -1385
O6 -983 882 -1373
C7 3134 -409 2846
H8 -381 383 -819
H9 437 -579 22
H10 -44 -126 352
H11 -869 -541 313
H12 471 1261 2365
H13 -102 -456 532
H14 -815 449 -130
H15 1 -326 144
H16 170 -631 -204
H17 -1263 -572 -547
H18 -251 821 -1416
H19 -263 -363 -696

NC(=O)C[C@H](Cl)OC(F)(F)F

Energy above the relaxed shape: 9330 meV

Positions:
N1 2.600 0.674 -0.479
C2 1.421 0.835 0.520
O3 0.791 1.667 0.750
C4 0.975 -0.750 0.741
C5 -0.788 -0.692 0.719
Cl6 -1.118 -2.305 1.318
O7 -0.936 -0.525 -0.646
C8 -2.261 0.182 -1.040
F9 -2.273 0.277 -2.318
F10 -2.022 1.319 -0.435
F11 -3.169 -0.505 -0.417
H12 2.898 1.616 -0.795
H13 2.587 0.116 -0.896
H14 1.304 -1.332 0.061
H15 1.184 -0.937 1.698
H16 -1.058 0.340 1.202

Forces:
N1 -786 37575 27980
C2 9194 -17069 -7430
O3 -7750 13094 3960
C4 -5719 8183 2693
C5 5247 2085 -746
Cl6 -1249 66 385
O7 -2844 19 -2265
C8 6271 -2192 3478
F9 -1011 -140 -108
F10 -1857 1675 -597
F11 -1625 397 -1037
H12 -160 -1610 -158
H13 -865 -33874 -25319
H14 2134 -4092 -4553
H15 1119 -1413 3537
H16 -100 -2705 180